Geometry of COC(C[SiH3])(OC)c1ccc(Cl)cc1, C10H15ClO2Si, computed (isolated molecules, Å, at the energy minimum)

Rotational constants (GHz): 0.920, 0.310, 0.273

29
C10H15ClO2Si
C 0.093 1.293 -2.676
O -0.037 1.163 -1.270
C 0.318 -0.099 -0.754
C -0.502 -1.231 -1.368
Si -2.367 -1.030 -1.261
O 1.662 -0.408 -1.057
C 2.606 0.544 -0.586
C 0.099 -0.024 0.748
C -0.615 1.011 1.341
C -0.829 1.026 2.716
C -0.322 -0.003 3.493
Cl -0.585 0.008 5.205
C 0.398 -1.045 2.921
C 0.603 -1.048 1.549
H -0.710 0.774 -3.202
H 1.055 0.913 -3.020
H 0.023 2.355 -2.890
H -0.225 -2.159 -0.866
H -0.207 -1.351 -2.413
H -2.817 -0.941 0.140
H -2.987 -2.214 -1.890
H -2.812 0.175 -1.988
H 2.587 0.619 0.502
H 3.579 0.186 -0.908
H 2.418 1.530 -1.012
H -1.004 1.809 0.728
H -1.385 1.828 3.181
H 0.790 -1.834 3.545
H 1.175 -1.846 1.094